Reaction thermochemistry (computed, gas phase, 298.15 K, ±0.7 kcal/mol)

reaction: type; heat of reaction (kcal/mol); Gibbs energy of reaction (kcal/mol); log10 K
O=Cc1ccc(F)nc1 + O[N+](=O)[O-] → O=Cc1cnc(F)cc1[N+](=O)[O-] + O: nitration of the aromatic ring with nitric acid; -20.6; -19.3; 14.2
O=Cc1ccc(F)nc1 + ClCl → O=Cc1cnc(F)c(Cl)c1 + Cl: chlorination of the aromatic ring; -25.3; -24.8; 18.2